Isomers of C7H13O3P, computed (isolated molecules, 298.15 K, ±0.9 kJ/mol):

isomer: relative enthalpy (kJ/mol)
CO[C@@H]1COC(=O)[C@H]1P(C)C: 0.0
CO[C@@H]1COC(=O)[C@@H]1P(C)C: 2.0